**Computed conformers of O=S(=O)(Nc1cnccn1)[C@@]12CCC[C@@H]1CCO2 (gas phase, atoms numbered as in the SMILES, hydrogens last, from a machine-learned potential, ±0.004 eV)**

conformer: shape, energy above the lowest (eV)
1: O1-S2-N4-C5 145°; S2-N4-C5-C6 37°; O1-S2-C11-C12 -73°, 0.000
2: O1-S2-N4-C5 -48°; S2-N4-C5-C6 33°; O1-S2-C11-C12 -174°, 0.022
3: O1-S2-N4-C5 19°; S2-N4-C5-C6 27°; O1-S2-C11-C12 66°, 0.054
4: O1-S2-N4-C5 41°; S2-N4-C5-C6 -42°; O1-S2-C11-C12 -178°, 0.067
5: O1-S2-N4-C5 -42°; S2-N4-C5-C6 44°; O1-S2-C11-C12 47°, 0.073